Computed reaction energies (isolated molecules, 298.15 K, ±0.5 to 1.1 kcal/mol)

reaction: type, heat of reaction (kcal/mol), ΔG (kcal/mol)
CC(C)CC(N)CCO + ClCl (chlorine) ⇌ CC(C)CC(N)CC(O)Cl + Cl (hydrogen chloride): chlorination of a saturated carbon, -34.7, -33.7
NC(=O)NCCl + O (water) ⇌ NC(=O)NCO + Cl (hydrogen chloride): exchange of chlorine for hydroxyl, 0.5, 1.3
CS(=O)(=O)C1CC(Cc2ccccc2)CCC1=O + O[N+](=O)[O-] (nitric acid) ⇌ CS(=O)(=O)C1CC(Cc2ccc([N+](=O)[O-])cc2)CCC1=O + O (water): nitration of the aromatic ring with nitric acid, -30.7, -28.9
C=C(C)c1ccc(NC(C)=O)cc1 + O[N+](=O)[O-] (nitric acid) ⇌ C=C(C)c1ccc(NC(C)=O)c([N+](=O)[O-])c1 + O (water): nitration of the aromatic ring with nitric acid, -31.0, -29.0
CSc1ccc2nc(Br)[nH]c2c1 + Cl (hydrogen chloride) ⇌ CSc1ccc2nc(Cl)[nH]c2c1 + Br (hydrogen bromide): exchange of bromine for chlorine, 0.7, 0.7
C#CCCC(O)=CNC(C)=O + BrBr (bromine) ⇌ C#CCCC(O)(Br)C(Br)NC(C)=O: addition of bromine to the C=C bond, -23.1, -11.4